## Computed geometry and vibrations (gas phase, Å, at the energy minimum)

### Br[C@@H]1CCC[C@H](Br)C1, C6H10Br2

18
C6H10Br2
H 0.2464 -1.3038 1.4183
C -0.5933 1.2193 0.6282
C 0.8005 0.7143 0.9468
H 1.5441 1.2473 0.3560
H 1.2785 -0.7036 -1.3920
H -1.9650 1.1966 -1.0364
Br 1.2637 1.1439 2.7957
C -0.9535 0.8581 -0.8121
H -1.0799 -0.8991 -2.0803
Br 0.6897 -3.0518 -0.9657
H -0.6457 2.2956 0.7859
H 1.9372 -1.1223 0.9579
C 0.5500 -1.1215 -0.6984
C -0.8475 -0.6479 -1.0464
H -1.3017 0.7521 1.3162
H -0.2842 1.3833 -1.4990
C 0.9254 -0.7871 0.7372
H -1.5650 -1.1734 -0.4120

Frequencies (harmonic, cm-1): 100, 133, 138, 247, 270, 278, 294, 419, 440, 484, 674, 751, 840, 869, 884, 927, 950, 984, 1050, 1089, 1119, 1135, 1161, 1173, 1239, 1242, 1292, 1297, 1317, 1356, 1372, 1377, 1387, 1387, 1487, 1492, 1495, 1509, 3030, 3044, 3044, 3053, 3083, 3085, 3091, 3106, 3108, 3121
Zero-point energy: 4.118 eV
Entropy at 298.15 K (vibrations below 60 cm^-1 counted as 60): 393.5 J/(mol K)
Rotational constants (GHz): 1.846, 0.368, 0.313

### Br[C@@H]1CCC[C@@H](C2CC2)C1, C9H15Br

25
C9H15Br
C -0.9213 0.6072 1.4453
H 2.3780 0.7555 -1.6377
H -2.9296 1.3983 2.0007
H 2.2454 -0.6115 -2.7387
C 1.1744 -0.4472 0.5560
C -0.3188 0.8820 -0.9570
H -1.4881 -1.3222 2.3683
C 1.7989 -0.1477 -1.8601
H 2.8863 -1.3270 -0.4289
H 1.1897 -1.1332 1.4045
H 1.3453 -2.0171 -0.9063
C -2.4135 0.5430 1.5928
H -1.4468 0.0696 3.5419
C -1.5277 -0.2524 2.5153
H 0.1927 1.8188 -0.7038
H -0.4464 1.5224 1.7804
H -2.9596 -0.0009 0.8352
H 1.7332 0.4454 0.8594
Br -0.6584 -1.1864 -2.9124
C 0.3869 0.3141 -2.1758
C 1.8486 -1.0808 -0.6566
H -1.3512 1.1341 -1.1997
H 0.3845 1.0290 -2.9937
H -0.8347 -0.9496 0.0151
C -0.2677 -0.0434 0.2558

Frequencies (harmonic, cm-1): 64, 81, 124, 158, 218, 258, 284, 357, 406, 430, 472, 478, 532, 670, 775, 806, 831, 854, 870, 894, 904, 911, 964, 980, 1002, 1049, 1057, 1074, 1078, 1114, 1122, 1137, 1151, 1170, 1202, 1225, 1230, 1239, 1279, 1294, 1306, 1336, 1351, 1381, 1386, 1392, 1394, 1439, 1473, 1474, 1482, 1493, 1502, 1519, 3000, 3004, 3012, 3021, 3042, 3074, 3088, 3088, 3095, 3114, 3137, 3139, 3145, 3226, 3239
Zero-point energy: 6.081 eV
Entropy at 298.15 K (vibrations below 60 cm^-1 counted as 60): 417.6 J/(mol K)
Rotational constants (GHz): 1.488, 0.573, 0.476

### Br[C@@H]1CCC[C@@H](Cc2ccccc2)C1, C13H17Br

31
C13H17Br
Br -1.8277 2.3221 -2.7371
H 1.5448 -1.3782 -1.9561
H -0.9841 0.6697 1.6389
C 1.0195 -1.6223 0.1104
H -0.1564 0.4123 -1.2754
C -0.7624 0.0998 -0.4190
C 3.7611 -2.0472 0.5187
H -0.5600 3.0908 1.3279
C 3.2750 -1.7877 -0.7592
C 1.5184 -1.8814 1.3853
H 0.6343 0.9211 1.0036
H -0.7857 -1.9765 -0.9643
C -0.7775 2.4642 0.4626
C -2.6409 1.6893 -1.0570
C -0.4444 -1.3683 -0.1227
C 1.9167 -1.5760 -0.9583
H -2.4930 3.6398 -0.1613
H 4.8167 -2.2168 0.6748
H -2.8665 2.3212 0.9427
H 0.8350 -1.9219 2.2240
H 3.2470 -2.2964 2.5870
H -2.4699 -0.3688 -1.6654
H -1.0159 -1.6873 0.7532
H -0.1579 2.8283 -0.3594
H -3.7048 1.7595 -1.2649
C -2.2323 0.2495 -0.7990
H 3.9533 -1.7555 -1.6003
C 2.8787 -2.0928 1.5911
H -2.8496 -0.1088 0.0344
C -0.4250 1.0101 0.7589
C -2.2465 2.6081 0.0860

Frequencies (harmonic, cm-1): 27, 35, 59, 107, 124, 202, 226, 258, 297, 339, 351, 410, 426, 438, 475, 507, 548, 596, 629, 680, 711, 759, 798, 824, 857, 861, 870, 872, 923, 935, 950, 982, 987, 1004, 1019, 1050, 1057, 1072, 1078, 1108, 1114, 1127, 1161, 1166, 1174, 1199, 1230, 1233, 1241, 1284, 1301, 1305, 1330, 1347, 1349, 1359, 1373, 1385, 1393, 1397, 1409, 1472, 1481, 1486, 1493, 1494, 1503, 1533, 1632, 1654, 2997, 2998, 3012, 3019, 3031, 3044, 3067, 3079, 3082, 3090, 3096, 3114, 3167, 3170, 3186, 3194, 3207
Zero-point energy: 7.354 eV
Entropy at 298.15 K (vibrations below 60 cm^-1 counted as 60): 476.7 J/(mol K)
Rotational constants (GHz): 1.118, 0.232, 0.215

### Br[C@@H]1CCC[C@H](Cc2ccccc2)C1, C13H17Br

31
C13H17Br
C 0.8157 3.0774 -1.2842
H 1.1063 -0.2223 1.7876
H 1.1870 -4.5274 -0.0815
C -0.2678 -1.6428 0.9713
H 0.6584 3.8270 -2.0591
H -2.3872 -1.3227 1.0727
H -1.1605 0.7258 -0.0045
C -1.6020 -2.0230 0.8149
C -0.1334 0.8155 0.3697
H 0.6704 -0.3779 -1.2524
H -1.1871 -5.1787 -0.3493
C 0.7272 -2.5613 0.6423
H 1.7667 -2.2823 0.7593
C 0.8202 0.6062 -0.8086
Br 1.8529 1.3999 -3.3468
H -0.5584 -0.0050 2.3047
H 1.8535 0.6484 -0.4494
C -1.9337 -3.2861 0.3415
H 0.0106 4.2821 0.3124
C 0.4009 -3.8284 0.1682
C -0.9309 -4.1940 0.0155
H 1.8485 3.1746 -0.9407
H -2.9726 -3.5636 0.2302
C 0.0687 -0.2562 1.4458
H -0.6707 2.3654 1.7661
H -0.3667 1.5971 -2.3071
H -1.1731 3.2610 -0.4836
H 1.0428 2.2988 1.3818
C -0.1438 3.2906 -0.1144
C 0.0395 2.2157 0.9503
C 0.6189 1.6865 -1.8525

Frequencies (harmonic, cm-1): 25, 40, 59, 121, 145, 150, 240, 261, 279, 292, 348, 411, 415, 430, 439, 482, 541, 594, 629, 712, 719, 760, 813, 827, 858, 862, 874, 889, 925, 939, 957, 978, 987, 1005, 1019, 1048, 1051, 1076, 1092, 1106, 1123, 1138, 1160, 1169, 1176, 1199, 1228, 1235, 1241, 1291, 1299, 1306, 1317, 1334, 1356, 1365, 1369, 1380, 1388, 1390, 1400, 1485, 1486, 1489, 1494, 1495, 1508, 1533, 1632, 1655, 2997, 3013, 3023, 3024, 3027, 3039, 3067, 3074, 3082, 3084, 3096, 3105, 3164, 3170, 3184, 3194, 3206
Zero-point energy: 7.351 eV
Entropy at 298.15 K (vibrations below 60 cm^-1 counted as 60): 479.6 J/(mol K)
Rotational constants (GHz): 0.757, 0.265, 0.212

### Br[C@@H]1CCC[C@H](c2ccccc2)C1, C12H15Br

28
C12H15Br
Br 0.2950 3.4663 -2.5701
C 1.8907 -1.5022 3.2029
C 0.6888 -0.6746 0.8068
C -1.7105 1.4866 -2.1294
H 1.8070 -2.2628 -0.0973
H -1.7467 -1.4052 -0.2123
H 0.4191 -0.8891 -1.2784
C 1.5790 -1.7467 0.8267
H -2.1103 2.1760 -1.3815
H 0.0917 1.8847 -0.0543
H 2.8660 -2.9932 2.0066
H -3.1869 -0.0302 -1.7280
H 1.5195 1.3004 -0.8976
C 0.4100 -0.0207 2.0093
H -2.1261 1.7755 -3.0941
H -1.8760 0.2500 0.3577
C -2.1007 0.0530 -1.7728
H 0.7766 0.0895 4.1172
C 0.4350 1.2071 -0.8401
C 0.0446 -0.2346 -0.4837
C 2.1773 -2.1599 2.0135
H 2.3542 -1.8191 4.1262
C -0.2006 1.6176 -2.1540
H -0.2759 0.8165 2.0212
C -1.4795 -0.3742 -0.4485
C 1.0038 -0.4299 3.1968
H -1.7642 -0.6227 -2.5647
H 0.2193 1.0418 -2.9778

Frequencies (harmonic, cm-1): 32, 62, 92, 134, 180, 235, 253, 278, 303, 315, 411, 430, 476, 491, 539, 615, 628, 710, 717, 771, 794, 857, 858, 869, 888, 921, 935, 956, 986, 988, 1005, 1019, 1050, 1054, 1090, 1096, 1114, 1139, 1160, 1172, 1189, 1201, 1232, 1240, 1279, 1296, 1301, 1321, 1343, 1354, 1365, 1372, 1379, 1388, 1403, 1485, 1488, 1490, 1495, 1507, 1533, 1632, 1653, 3009, 3023, 3028, 3038, 3041, 3080, 3082, 3085, 3098, 3106, 3170, 3172, 3186, 3195, 3208
Zero-point energy: 6.577 eV
Entropy at 298.15 K (vibrations below 60 cm^-1 counted as 60): 454.2 J/(mol K)
Rotational constants (GHz): 1.215, 0.257, 0.233

### C#C[C@@H]1CCC[C@@H](C#C)C1, C10H12

22
C10H12
H 1.6514 -0.8297 -1.6409
H 0.6223 -0.8008 4.0543
H -1.2213 1.3981 -0.6885
C -0.5236 -0.3305 2.1546
C -1.2509 -0.0306 0.9175
C 1.4081 1.8128 -1.1211
C 1.8905 2.7252 -1.7453
H -0.0989 -2.5517 -1.1733
H 0.0649 -0.2803 -2.1558
C 0.0918 -0.5821 3.1612
H 2.3229 3.5286 -2.2872
H -2.2578 0.2856 1.1976
C 0.6651 -0.5390 -1.2791
H -1.8085 -2.0925 0.5849
H -2.0222 -1.0365 -0.8079
C -1.3547 -1.2755 0.0243
H 1.4319 0.4579 0.4595
H -0.4788 1.9913 0.7945
C 0.7913 0.7058 -0.3921
C -0.5812 1.1182 0.1514
H 0.6500 -1.9887 0.3109
C 0.0078 -1.6855 -0.5196

Frequencies (harmonic, cm-1): 81, 112, 138, 166, 248, 262, 342, 365, 393, 473, 493, 514, 565, 643, 644, 646, 649, 673, 779, 811, 871, 893, 920, 958, 983, 1049, 1061, 1075, 1110, 1145, 1165, 1212, 1247, 1294, 1299, 1333, 1342, 1350, 1373, 1381, 1398, 1404, 1485, 1489, 1495, 1506, 2166, 2170, 3025, 3030, 3034, 3038, 3042, 3054, 3086, 3091, 3094, 3102, 3461, 3464
Zero-point energy: 5.126 eV
Entropy at 298.15 K (vibrations below 60 cm^-1 counted as 60): 399.5 J/(mol K)
Rotational constants (GHz): 2.144, 0.965, 0.809